# Geometry of c1cc(N2CCCO2)ccn1, C8H10N2O (calculated, gas phase, Å, at the energy minimum)

Rotational constants (GHz): 2.601, 0.812, 0.708

21
c1cc(N2CCCO2)ccn1
C -0.159 1.786 2.278
C 0.274 1.558 0.981
C 0.558 0.248 0.588
N 1.074 -0.024 -0.693
C 0.400 0.593 -1.832
C -0.782 -0.342 -2.125
C -0.310 -1.661 -1.507
O 1.020 -1.405 -1.006
C 0.405 -0.758 1.542
C -0.035 -0.410 2.811
N -0.326 0.834 3.200
H -0.384 2.797 2.593
H 0.407 2.393 0.310
H 1.106 0.609 -2.658
H 0.100 1.609 -1.599
H -0.973 -0.426 -3.192
H -1.686 0.014 -1.637
H -0.957 -1.975 -0.687
H -0.207 -2.472 -2.223
H 0.636 -1.782 1.297
H -0.161 -1.182 3.559